Bonds broken and formed (computed, isolated molecules, 298.15 K, bond dissociation enthalpies in kJ/mol, ±2 kJ/mol)

O=C1CC(C(F)(F)F)CCN1O + S → O=C1CC(C(F)(F)F)CCN1S + O
Broken: N-O in O=C1CC(C(F)(F)F)CCN1O 302, S-H in S 380
Formed: N-S in O=C1CC(C(F)(F)F)CCN1S 289, O-H in O 496
ΔH = 682 - 785 = -103 kJ/mol

CC(C)(C)Br + C → CC + CC(C)Br
Broken: C-C in CC(C)(C)Br 371, C-H in C 438
Formed: C-C in CC 377, C-H in CC(C)Br 407
ΔH = 809 - 784 = 25 kJ/mol

COc1ccc(C2=CC(=O)OC2=O)cc1 + Cl → O=C1C=C(c2ccc(Cl)cc2)C(=O)O1 + CO
Broken: C-O in COc1ccc(C2=CC(=O)OC2=O)cc1 433, Cl-H in Cl 431
Formed: C-Cl in O=C1C=C(c2ccc(Cl)cc2)C(=O)O1 405, O-H in CO 438
ΔH = 864 - 843 = 21 kJ/mol

O=C(CO)C(O)CCl + [H][H] → O=CC(O)CCl + CO
Broken: C-C in O=C(CO)C(O)CCl 350, H-H in [H][H] 435
Formed: C-H in O=CC(O)CCl 382, C-H in CO 402
ΔH = 785 - 784 = 1 kJ/mol

CC(=O)NCOC(=O)NCN + [H][H] → CNC(=O)OCNC(C)=O + N
Broken: C-N in CC(=O)NCOC(=O)NCN 350, H-H in [H][H] 435
Formed: C-H in CNC(=O)OCNC(C)=O 394, N-H in N 449
ΔH = 785 - 843 = -58 kJ/mol